## Geometry of C[S@@](=O)[C@H](Br)CCCCl, C5H10BrClOS (computed, isolated molecules, Å, at the energy minimum)

19
C[S@@](=O)[C@H](Br)CCCCl C5H10BrClOS
C 0.2313 -0.6818 -0.8326
O -0.5875 1.2286 1.7115
Cl -1.7446 0.8513 -2.7542
H -1.8047 -0.6041 -0.0778
H 0.9564 1.2910 -0.2971
Br -1.0259 -2.8775 0.4825
H 1.1530 0.8457 -1.9932
H 1.1696 -1.1554 -0.5442
H 1.2021 -1.8158 2.0819
C -0.7730 1.6004 -1.4454
H -0.1049 -1.1837 -1.7402
C 0.4741 0.7966 -1.1410
H 1.3487 -0.4152 3.1765
H -1.4171 1.6818 -0.5761
C -0.8213 -0.9600 0.2254
H 1.7478 -0.2189 1.4533
S -0.5970 -0.2449 1.8937
H -0.5161 2.5972 -1.7889
C 1.1092 -0.7352 2.1658

Rotational constants (GHz): 0.979, 0.544, 0.399